Distorted molecules, computed positions (Å), relaxed positions (Å), forces (eV/Å, ±0.009) and work on the way back, half of force times distance (eV). Atoms in the order of the SMILES, hydrogens last

O=C(O)CC[C@H](Cl)CCO

atom,x (Å),y (Å),z (Å),x0 (Å),y0 (Å),z0 (Å),Fx (eV/Å),Fy (eV/Å),Fz (eV/Å),work (eV)
O1,-2.049,0.294,-1.636,-2.070,0.335,-1.687,2.155,2.726,-0.896,0.056
C2,-1.279,1.231,-2.006,-1.317,1.217,-2.011,-4.418,-4.081,0.843,0.110
O3,-1.740,2.336,-2.524,-1.749,2.382,-2.534,-0.848,1.515,-0.597,0.042
C4,0.134,1.191,-2.007,0.182,1.175,-1.915,3.818,-0.890,3.408,0.256
C5,0.755,-0.020,-1.176,0.686,-0.029,-1.139,-7.813,0.429,1.348,0.293
C6,0.406,-0.018,0.374,0.363,0.002,0.344,-1.098,0.228,-1.492,0.048
Cl7,1.113,1.467,1.078,1.160,1.440,1.097,0.525,0.140,0.352,0.014
C8,0.907,-1.333,1.058,0.829,-1.257,1.050,-6.420,3.287,0.709,0.372
C9,0.450,-1.266,2.513,0.446,-1.320,2.510,1.042,-3.249,0.689,0.085
O10,-1.008,-1.292,2.609,-0.974,-1.279,2.581,1.496,0.424,1.339,0.009
H11,-2.708,2.294,-2.567,-2.712,2.321,-2.571,0.251,-0.172,0.141,-0.003
H12,0.499,2.121,-1.548,0.525,2.109,-1.470,-0.015,-0.082,-0.339,-0.013
H13,0.562,1.107,-2.956,0.564,1.163,-2.937,0.265,0.178,-1.723,-0.011
H14,0.162,-0.902,-1.531,0.234,-0.934,-1.548,1.021,0.353,0.036,0.031
H15,1.724,-0.104,-1.233,1.767,-0.110,-1.262,5.181,-0.427,-0.900,0.126
H16,-0.698,0.175,0.549,-0.700,0.149,0.509,1.360,-0.791,-0.377,0.016
H17,1.883,-1.349,0.969,1.913,-1.350,0.955,4.835,-0.666,-0.366,0.075
H18,0.336,-2.098,0.566,0.373,-2.106,0.535,0.242,-0.697,-0.252,0.011
H19,0.953,-0.469,3.067,0.885,-0.478,3.049,-0.541,0.234,-0.189,0.019
H20,0.924,-2.263,2.937,0.827,-2.247,2.946,-1.206,1.670,-0.230,0.071
H21,-1.199,-1.210,3.578,-1.232,-1.188,3.498,0.168,-0.130,-1.504,0.056

Sum of the work: 1.663 eV. Energy above the relaxed shape: 1.629 eV

CC(=O)N[C@H]1C[C@@H]1[Si](C)(C)C

atom,x (Å),y (Å),z (Å),x0 (Å),y0 (Å),z0 (Å),Fx (eV/Å),Fy (eV/Å),Fz (eV/Å),work (eV)
C1,1.041,2.756,-3.136,1.041,2.756,-3.136,0.027,-0.023,0.013,0.000
C2,0.443,1.904,-2.044,0.443,1.904,-2.044,-0.014,0.004,0.024,0.000
O3,-0.118,2.387,-1.076,-0.118,2.387,-1.076,0.014,-0.007,-0.012,0.000
N4,0.570,0.557,-2.209,0.570,0.557,-2.209,0.014,0.009,-0.023,0.000
C5,-0.045,-0.348,-1.291,-0.045,-0.348,-1.291,-0.016,-0.003,-0.010,0.000
C6,0.625,-1.657,-1.041,0.625,-1.657,-1.041,0.014,0.003,0.007,0.000
C7,0.630,-0.587,0.035,0.630,-0.587,0.035,-0.016,0.008,0.013,0.000
Si8,-0.381,-0.688,1.594,-0.381,-0.688,1.594,0.043,-0.039,0.058,0.000
C9,-0.528,1.029,2.301,-0.528,1.029,2.301,2.018,-3.833,4.320,0.000
C10,-2.076,-1.362,1.175,-2.076,-1.362,1.175,0.005,-0.003,-0.020,0.000
C11,0.458,-1.835,2.807,0.458,-1.835,2.807,-0.028,-0.041,-0.004,0.000
H12,1.670,2.191,-3.822,1.670,2.191,-3.822,-0.008,0.008,0.005,0.000
H13,1.626,3.547,-2.674,1.626,3.547,-2.674,0.002,-0.002,-0.005,0.000
H14,0.233,3.223,-3.695,0.233,3.223,-3.695,-0.021,0.010,-0.013,0.000
H15,0.921,0.207,-3.082,0.921,0.207,-3.082,-0.004,0.002,0.009,0.000
H16,-1.127,-0.329,-1.298,-1.127,-0.329,-1.298,0.006,-0.001,0.003,0.000
H17,1.556,-1.843,-1.557,1.556,-1.843,-1.557,-0.007,-0.001,0.004,0.000
H18,-0.004,-2.525,-0.910,-0.004,-2.525,-0.910,-0.003,-0.001,-0.005,0.000
H19,1.575,-0.060,0.113,1.575,-0.060,0.113,0.006,-0.001,0.003,0.000
H20,-0.842,1.635,1.626,-0.885,1.718,1.534,-2.111,4.032,-4.490,0.419
H21,-1.215,1.058,3.148,-1.215,1.058,3.148,0.052,-0.066,0.051,0.000
H22,0.442,1.393,2.645,0.442,1.393,2.645,0.009,-0.083,0.062,0.000
H23,-2.642,-0.662,0.560,-2.642,-0.662,0.560,-0.006,0.001,-0.003,0.000
H24,-2.020,-2.313,0.643,-2.020,-2.313,0.643,0.001,0.003,0.005,0.000
H25,-2.647,-1.532,2.089,-2.647,-1.532,2.089,-0.006,0.000,0.012,0.000
H26,1.458,-1.479,3.056,1.458,-1.479,3.056,0.019,0.008,0.001,0.000
H27,-0.110,-1.907,3.737,-0.110,-1.907,3.737,0.007,0.003,-0.010,0.000
H28,0.554,-2.842,2.396,0.554,-2.842,2.396,0.002,0.013,0.009,0.000

Sum of the work: 0.419 eV. Energy above the relaxed shape: 0.369 eV

N#C[C@H]1CCC[C@H](P(=O)(O)O)C1

atom,x (Å),y (Å),z (Å),x0 (Å),y0 (Å),z0 (Å),Fx (eV/Å),Fy (eV/Å),Fz (eV/Å),work (eV)
N1,0.030,-3.306,-1.271,-0.012,-3.281,-1.275,-1.132,1.472,0.795,0.041
C2,-0.611,-2.452,-0.778,-0.623,-2.437,-0.772,1.029,-1.264,-0.515,-0.017
C3,-1.350,-1.366,-0.114,-1.359,-1.346,-0.121,-0.067,1.479,-0.901,0.018
C4,-1.128,-1.344,1.393,-1.127,-1.378,1.396,-1.036,-1.964,0.701,0.034
C5,0.302,-1.055,1.734,0.320,-1.049,1.745,1.898,-0.194,1.019,0.022
C6,0.783,0.301,1.197,0.738,0.297,1.164,-1.892,-0.771,-1.743,0.073
C7,0.534,0.304,-0.355,0.525,0.318,-0.354,0.461,1.452,0.365,0.008
P8,1.087,1.885,-1.066,1.091,1.864,-1.057,1.474,-0.970,1.021,0.018
O9,2.487,2.269,-0.748,2.461,2.268,-0.750,-1.444,-0.122,-0.409,0.019
O10,-0.061,2.847,-0.582,-0.041,2.869,-0.569,0.492,2.400,0.294,0.033
O11,0.790,1.728,-2.609,0.812,1.719,-2.620,1.328,0.172,-1.266,0.021
C12,-0.905,0.036,-0.724,-0.931,0.004,-0.714,-0.368,-1.540,1.017,0.035
H13,-2.408,-1.479,-0.361,-2.418,-1.507,-0.332,0.068,-0.185,0.141,0.004
H14,-1.427,-2.403,1.765,-1.410,-2.351,1.793,0.453,1.812,-0.236,0.048
H15,-1.792,-0.598,1.876,-1.790,-0.633,1.843,0.191,-0.423,-0.418,0.014
H16,0.961,-1.868,1.330,0.974,-1.833,1.356,-0.510,0.620,0.313,0.012
H17,0.471,-1.036,2.841,0.442,-1.041,2.829,-0.326,-0.257,-0.797,0.010
H18,0.130,1.067,1.605,0.137,1.091,1.617,0.157,0.314,0.259,0.006
H19,1.805,0.525,1.368,1.781,0.510,1.393,0.850,0.079,0.448,-0.005
H20,1.177,-0.425,-0.823,1.172,-0.439,-0.811,0.300,-0.453,-0.161,0.001
H21,0.277,3.795,-0.554,0.272,3.779,-0.563,-0.723,-1.757,-0.029,0.016
H22,1.648,1.780,-3.103,1.636,1.798,-3.111,-1.182,-0.093,0.564,0.004
H23,-1.092,0.039,-1.774,-1.070,0.001,-1.793,0.165,-0.086,-0.841,0.011
H24,-1.563,0.784,-0.312,-1.580,0.775,-0.295,-0.186,0.280,0.381,0.004

Sum of the work: 0.430 eV. Energy above the relaxed shape: 0.440 eV